## Calculated conformers (gas phase, atoms numbered as in the SMILES, hydrogens last, ±0.4 kJ/mol)

### O=C(O)CCNC(=O)CCc1ccccc1

conformer: shape, ΔE (kJ/mol)
- 1: O1-C2-O3-H17 3°; O1-C2-C4-C5 5°; C2-C4-C5-N6 -62°; C4-C5-N6-C7 -82°; C5-N6-C7-O8 -8°, 0.00
- 2: O1-C2-O3-H17 4°; O1-C2-C4-C5 -5°; C2-C4-C5-N6 -60°; C4-C5-N6-C7 -78°; C5-N6-C7-O8 -12°, 8.58
- 3: O1-C2-O3-H17 0°; O1-C2-C4-C5 -2°; C2-C4-C5-N6 64°; C4-C5-N6-C7 82°; C5-N6-C7-O8 6°, 13.63

### O=C(O)CCNC(=O)C[N+](=O)[O-]

- 1: O1-C2-O3-H13 0°; O1-C2-C4-C5 3°; C2-C4-C5-N6 64°; C4-C5-N6-C7 82°; C5-N6-C7-O8 3°; hydrogen bond N6-H···O12 2.13 Å, 0.00
- 2: O1-C2-O3-H13 1°; O1-C2-C4-C5 1°; C2-C4-C5-N6 -62°; C4-C5-N6-C7 -79°; C5-N6-C7-O8 -14°, 4.48
- 3: O1-C2-O3-H13 0°; O1-C2-C4-C5 2°; C2-C4-C5-N6 -179°; C4-C5-N6-C7 -76°; C5-N6-C7-O8 0°; hydrogen bond N6-H···O12 2.06 Å, 7.45
- 4: O1-C2-O3-H13 0°; O1-C2-C4-C5 -4°; C2-C4-C5-N6 179°; C4-C5-N6-C7 75°; C5-N6-C7-O8 -1°; hydrogen bond N6-H···O12 2.07 Å, 7.67
- 5: O1-C2-O3-H13 0°; O1-C2-C4-C5 3°; C2-C4-C5-N6 -62°; C4-C5-N6-C7 -86°; C5-N6-C7-O8 -7°, 10.23

### O=C(O)CNC(=O)CBr

- 1: O1-C2-O3-H10 0°; O1-C2-C4-N5 0°; C2-C4-N5-C6 179°; C4-N5-C6-O7 0°; N5-C6-C8-Br9 2°, 0.00
- 2: O1-C2-O3-H10 1°; O1-C2-C4-N5 -5°; C2-C4-N5-C6 -79°; C4-N5-C6-O7 -10°; N5-C6-C8-Br9 3°, 3.32
- 3: O1-C2-O3-H10 -179°; O1-C2-C4-N5 -121°; C2-C4-N5-C6 -77°; C4-N5-C6-O7 5°; N5-C6-C8-Br9 4°; hydrogen bond O3-H···O7 1.78 Å, 4.87

### O=C(O)CNC(=O)CF

- 1: O1-C2-O3-H10 0°; O1-C2-C4-N5 0°; C2-C4-N5-C6 -179°; C4-N5-C6-O7 0°; N5-C6-C8-F9 0°, 0.00
- 2: O1-C2-O3-H10 0°; O1-C2-C4-N5 -4°; C2-C4-N5-C6 -90°; C4-N5-C6-O7 -9°; N5-C6-C8-F9 -2°, 2.98
- 3: O1-C2-O3-H10 -179°; O1-C2-C4-N5 -121°; C2-C4-N5-C6 -77°; C4-N5-C6-O7 5°; N5-C6-C8-F9 3°; hydrogen bond O3-H···O7 1.78 Å, 4.39
- 4: O1-C2-O3-H10 -2°; O1-C2-C4-N5 180°; C2-C4-N5-C6 -81°; C4-N5-C6-O7 -7°; N5-C6-C8-F9 -1°, 8.35
- 5: O1-C2-O3-H10 0°; O1-C2-C4-N5 180°; C2-C4-N5-C6 -179°; C4-N5-C6-O7 -1°; N5-C6-C8-F9 0°, 10.20

### O=C(O)CNC(=O)CO

- 1: O1-C2-O3-H10 0°; O1-C2-C4-N5 -1°; C2-C4-N5-C6 -179°; C4-N5-C6-O7 0°; N5-C6-C8-O9 -179°; hydrogen bond O9-H···O7 1.99 Å, 0.00
- 2: O1-C2-O3-H10 0°; O1-C2-C4-N5 -5°; C2-C4-N5-C6 -89°; C4-N5-C6-O7 -14°; N5-C6-C8-O9 174°; hydrogen bond O9-H···O7 2.01 Å, 4.38
- 3: O1-C2-O3-H10 1°; O1-C2-C4-N5 -2°; C2-C4-N5-C6 -89°; C4-N5-C6-O7 -14°; N5-C6-C8-O9 -19°, 5.20
- 4: O1-C2-O3-H10 -179°; O1-C2-C4-N5 -122°; C2-C4-N5-C6 -76°; C4-N5-C6-O7 6°; N5-C6-C8-O9 -5°; hydrogen bond O3-H···O7 1.76 Å, 5.33

### O=C(O)CNC(=O)COP(=O)(O)O

- 1: O1-C2-O3-H14 0°; O1-C2-C4-N5 -12°; C2-C4-N5-C6 -74°; C4-N5-C6-O7 -10°; N5-C6-C8-O9 -78°; hydrogen bond N5-H···O11 1.94 Å; hydrogen bond O13-H···O1 1.76 Å, 0.00
- 2: O1-C2-O3-H14 0°; O1-C2-C4-N5 -6°; C2-C4-N5-C6 -104°; C4-N5-C6-O7 -12°; N5-C6-C8-O9 -13°; hydrogen bond O13-H···O1 1.80 Å, 8.40
- 3: O1-C2-O3-H14 0°; O1-C2-C4-N5 0°; C2-C4-N5-C6 179°; C4-N5-C6-O7 3°; N5-C6-C8-O9 -161°; hydrogen bond O12-H···O7 1.80 Å, 9.55
- 4: O1-C2-O3-H14 1°; O1-C2-C4-N5 -5°; C2-C4-N5-C6 -76°; C4-N5-C6-O7 -13°; N5-C6-C8-O9 -15°; hydrogen bond O12-H···O1 1.77 Å, 12.44
- 5: O1-C2-O3-H14 0°; O1-C2-C4-N5 -4°; C2-C4-N5-C6 -83°; C4-N5-C6-O7 -11°; N5-C6-C8-O9 -2°, 30.06